Conformers of O=C(CCF)C(=O)COc1ccccc1 (computed, isolated molecules, atoms numbered as in the SMILES, hydrogens last, machine-learned potential, ±0.1 kcal/mol):

conformer: shape | relative energy (kcal/mol)
1: O1-C2-C3-C4 127°; C2-C3-C4-F5 -50°; O1-C2-C6-O7 154°; C2-C6-C8-O9 -172°; C6-C8-O9-C10 72° | 0.00
2: O1-C2-C3-C4 -21°; C2-C3-C4-F5 -70°; O1-C2-C6-O7 -174°; C2-C6-C8-O9 -180°; C6-C8-O9-C10 76° | 0.50
3: O1-C2-C3-C4 -78°; C2-C3-C4-F5 -56°; O1-C2-C6-O7 -158°; C2-C6-C8-O9 179°; C6-C8-O9-C10 -76° | 0.53
4: O1-C2-C3-C4 0°; C2-C3-C4-F5 179°; O1-C2-C6-O7 179°; C2-C6-C8-O9 -179°; C6-C8-O9-C10 -77° | 0.59
5: O1-C2-C3-C4 0°; C2-C3-C4-F5 180°; O1-C2-C6-O7 -180°; C2-C6-C8-O9 180°; C6-C8-O9-C10 179° | 0.71